Computed proton affinities of CCCC(=O)N=C[N+](=O)[O-] (gas phase, 298.15 K, ±0.02 eV):

ion formed	atom	proton affinity (eV)
CCCC(=[OH+])N=C[N+](=O)[O-]	O	8.408
CCCC(=O)[NH+]=C[N+](=O)[O-]	N	8.253